Isomers (calculated, isolated molecules, 298.15 K)

C10H11F3N2OS (±1.1 kJ/mol):

isomer,relative enthalpy (kJ/mol)
FC(F)(F)O[C@@H]1CC[C@H]2Sc3c[nH]nc3[C@H]2C1,0.0
FC(F)(F)O[C@@H]1CC[C@@H]2Sc3c[nH]nc3[C@@H]2C1,1.5
FC(F)(F)O[C@@H]1CC[C@@H]2Sc3c[nH]nc3[C@H]2C1,6.5
FC(F)(F)O[C@@H]1CC[C@H]2Sc3c[nH]nc3[C@@H]2C1,6.8

C7H13NO (±0.8 kJ/mol):

isomer,relative enthalpy (kJ/mol)
N[C@@H]1C[C@H](C2CC2)CO1,0.0
N[C@@H]1C[C@@H](C2CC2)CO1,1.0

C6H10O5 (±2 kJ/mol):

isomer,relative enthalpy (kJ/mol)
CC(=O)OCOC(=O)[C@@H](C)O,0.0
CC(=O)OCOC(=O)CCO,5.8
CCOC(=O)OCC(=O)OC,15.7
COC(=O)CC(=O)CC(O)O,29.9
COC(=O)C[C@@](O)(C=O)OC,94.2
C[C@@H](CCC(=O)O)C(=O)OO,177.9